Enthalpies of isomers (computed, gas phase, 298.15 K):

**C12H12O2 (±3 kJ/mol)**

isomer	ΔH relative to the lowest isomer listed (kJ/mol)
CC(C)c1cc(=O)c2ccccc2o1	0.0
C=CCC(=O)c1cccc(C(C)=O)c1	63.2
C=C(C)C(=O)C(=O)c1ccc(C)cc1	71.3
C=CCC(=O)C(=O)Cc1ccccc1	98.6
O=CCC(=O)c1cccc(C2CC2)c1	121.4
C=C/C=C(\CO)C(=O)c1ccccc1	123.3
CO[C@H](c1ccccc1)c1ccco1	128.6
C=C/C=C(\Oc1ccccc1)C(C)=O	136.8
CC#C[C@H](OC(C)=O)c1ccccc1	138.4
C=C/C=C/C(=O)c1ccc(OC)cc1	147.3
CC#C[C@H](C(=O)OC)c1ccccc1	154.9
C#CC[C@H](C(=O)OC)c1ccccc1	157.7

**C14H21N5O3S (±1.4 kJ/mol)**

isomer	ΔH relative to the lowest isomer listed (kJ/mol)
C[C@H]1CN(C)CS[C@H](NC(=O)[C@@H]2CO2)[C@@H]1C(=O)Nc1ncc[nH]1	0.0
C[C@H]1CN(C)CS[C@H](NC(=O)[C@H]2CO2)[C@@H]1C(=O)Nc1ncc[nH]1	1.2
C[C@H]1CN(C)CS[C@H](NC(=O)[C@@H]2CO2)[C@H]1C(=O)Nc1ncc[nH]1	10.4
C[C@H]1CN(C)CS[C@H](NC(=O)[C@H]2CO2)[C@H]1C(=O)Nc1ncc[nH]1	11.8

**C5H4BrF3O (±1.9 kJ/mol)**

isomer	ΔH relative to the lowest isomer listed (kJ/mol)
O=C(/C=C/Br)CC(F)(F)F	0.0
FC(F)(F)O/C=C\C=C/Br	43.9
FC(F)(F)OC=C=CCBr	122.0
FC(F)(F)O[C@H]1[C@@H]2[C@H](Br)[C@H]12	154.2

**C6H9NO2 (±1.7 kJ/mol)**

isomer	ΔH relative to the lowest isomer listed (kJ/mol)
CC(=O)N1CCCC1=O	0.0
C=CN1C[C@H](O)CC1=O	101.1

**C10H17N5 (±3 kJ/mol)**

isomer	ΔH relative to the lowest isomer listed (kJ/mol)
C1C[C@H]2CCC[C@@H](Nc3nnn[nH]3)[C@@H]2C1	0.0
C1CC[C@H]2[C@@H](C1)C[C@H]2NCc1nn[nH]n1	98.0

**C13H22N2O4 (±3 kJ/mol)**

isomer	ΔH relative to the lowest isomer listed (kJ/mol)
COC(=O)[C@]12C[C@@H](NC(=O)CCN)CC[C@H]1CCO2	0.0
O=C(O[C@H]1CC[C@H]2OCC[C@H]2CN1)N1CC[C@@H](O)C1	49.2
COCC(=O)N[C@H]1C[C@@H]1CN[C@H]1OC[C@H]2OCC[C@H]21	230.5
NN[C@H]1CC[C@]2(C(=O)O[C@H]3CCCOCC3)O[C@@H]2C1	260.1
CCOc1ccc(N(C)[C@](O)(/C=N/O)C(C)(C)C)o1	342.9
CCO[C@H]1CCC[C@H]([N+](=O)[O-])[C@H]2[C@@H](C)[C@]21NC(C)=O	352.0

**C8H10O2 (±0.8 kJ/mol)**

isomer	ΔH relative to the lowest isomer listed (kJ/mol)
C=C[C@H]1C[C@H](C=C)C(=O)O1	0.0
C=C[C@H]1C[C@@H](C=C)C(=O)O1	0.1

**C12H15NO3S (±3 kJ/mol)**

isomer	ΔH relative to the lowest isomer listed (kJ/mol)
CS(=O)(=O)N1C[C@H](Cc2ccccc2)CC1=O	0.0
CS(=O)(=O)[C@H]1CC(=O)N(Cc2ccccc2)C1	1.6